# Proton affinities, computed (isolated molecules, 298.15 K, machine-learned potential, ±0.6 kcal/mol)

## CC(=O)OC=C(O)Cc1ccncc1

| ion formed | atom | proton affinity (kcal/mol) |
| --- | --- | --- |
| CC(=O)OC=C(O)Cc1cc[nH+]cc1 | N | 229.2 |
| CC(=[OH+])OC=C(O)Cc1ccncc1 | O | 201.4 |
| CC(=O)[OH+]C=C(O)Cc1ccncc1 | O | 182.5 |

## CC(=O)OCC(O)=CC1CCC1

| ion formed | atom | proton affinity (kcal/mol) |
| --- | --- | --- |
| CC(=[OH+])OCC(O)=CC1CCC1 | O | 206.9 |
| CC(=O)[OH+]CC(O)=CC1CCC1 | O | 184.1 |

## CC(C)(C)C=C(O)Cc1ccc(N)cc1

| ion formed | atom | proton affinity (kcal/mol) |
| --- | --- | --- |
| CC(C)(C)C=C(O)Cc1ccc([NH3+])cc1 | N | 213.1 |
| CC(C)(C)C=C([OH2+])Cc1ccc(N)cc1 | O | 198.2 |